Computed positions (bohr) and forces (hartree/bohr, ±0.00018), distorted molecules. Atoms in the order of the SMILES, hydrogens last

**COC(=O)C=C=CC(F)(F)F**

Energy above the relaxed shape: 0.0274 hartree

{"atoms": ["C", "O", "C", "O", "C", "C", "C", "C", "F", "F", "F", "H", "H", "H", "H", "H"],
 "positions": [[5.128, -0.893, -1.904], [2.511, -0.297, -1.293], [1.909, 2.193, -1.384], [3.516, 3.677, -1.846], [-0.629, 2.855, -0.721], [-2.276, 0.967, -0.163], [-3.938, -0.883, 0.417], [-4.204, -1.614, 2.983], [-6.757, -1.312, 3.608], [-3.834, -4.084, 3.352], [-2.873, -0.472, 4.595], [5.684, -0.098, -3.702], [5.321, -2.847, -1.9], [6.374, -0.121, -0.555], [-1.177, 4.703, -0.815], [-5.048, -1.82, -1.069]],
 "forces": [[-0.0201, 0.0325, -0.0084], [-0.0059, -0.0098, -0.0026], [0.0344, -0.038, 0.0066], [0.0221, 0.0429, -0.013], [-0.0454, -0.09, 0.0131], [-0.007, 0.0048, -0.0031], [0.044, 0.0497, -0.064], [-0.0722, -0.049, 0.0185], [0.018, 0.0052, -0.0001], [0.0062, -0.0125, -0.0063], [0.0308, 0.0367, 0.0344], [-0.0045, 0.0004, -0.0058], [-0.0048, -0.0341, -0.0008], [0.0106, 0.0112, 0.0197], [-0.0123, 0.045, -0.0003], [0.0061, 0.005, 0.012]]}

**C=C[C@@H](Br)CC(F)F**

Energy above the relaxed shape: 0.0487 hartree

{"atoms": ["C", "C", "C", "Br", "C", "C", "F", "F", "H", "H", "H", "H", "H", "H", "H"],
 "positions": [[1.597, 4.596, -1.144], [1.132, 2.803, 0.618], [1.11, -0.066, 0.128], [3.797, -1.513, 2.06], [-1.46, -1.137, 0.686], [-1.741, -3.967, -0.246], [-1.394, -4.062, -2.649], [-3.875, -4.719, 0.323], [1.657, 6.716, -0.489], [2.141, 4.187, -2.821], [0.539, 3.418, 2.542], [1.527, -0.208, -2.0], [-2.905, -0.043, -0.325], [-1.871, -1.154, 2.804], [-0.243, -5.065, 0.663]],
 "forces": [[-0.0283, 0.052, 0.1435], [-0.0091, 0.0063, 0.0052], [-0.0036, 0.0488, -0.0428], [0.0054, -0.0086, 0.0034], [-0.0086, -0.0313, 0.017], [0.1104, 0.0771, 0.0553], [0.0063, -0.0045, -0.0728], [-0.1143, -0.0476, 0.0262], [-0.0051, -0.0464, -0.0171], [0.034, -0.0256, -0.1131], [0.0078, -0.0078, -0.0147], [-0.0013, -0.0084, 0.0329], [0.0036, -0.0008, 0.0043], [0.0048, 0.0035, -0.0282], [-0.0021, -0.0066, 0.001]]}

**CO[C@@H]1CC[C@H](S(C)(=O)=O)C1**

Energy above the relaxed shape: 0.0454 hartree

{"atoms": ["C", "O", "C", "C", "C", "C", "S", "C", "O", "O", "C", "H", "H", "H", "H", "H", "H", "H", "H", "H", "H", "H", "H", "H", "H"],
 "positions": [[1.269, -1.413, 5.101], [1.335, 0.016, 2.238], [-0.808, 1.349, 2.277], [-3.148, -0.198, 1.596], [-2.573, -1.117, -1.082], [-1.238, 1.155, -2.308], [1.129, 0.309, -4.54], [3.482, -1.333, -2.829], [2.24, 2.612, -5.45], [0.003, -1.432, -6.29], [-0.278, 2.842, -0.128], [1.124, -0.015, 6.617], [3.033, -2.443, 5.301], [-0.301, -2.742, 5.269], [-1.098, 2.574, 3.918], [-3.528, -1.729, 2.917], [-4.791, 1.05, 1.596], [-1.31, -2.739, -0.999], [-4.237, -1.686, -2.138], [-2.535, 2.202, -3.523], [2.728, -3.101, -2.116], [4.96, -1.686, -4.213], [4.18, -0.165, -1.295], [-1.339, 4.603, -0.105], [1.713, 3.327, -0.288]],
 "forces": [[0.0141, 0.0087, -0.0401], [0.039, -0.0843, 0.1188], [-0.0323, 0.0398, -0.038], [-0.0021, -0.0007, 0.0008], [0.0, -0.0009, 0.0002], [0.0004, 0.0007, 0.0008], [-0.0004, 0.0004, 0.0013], [0.0014, 0.0001, -0.0009], [0.0002, -0.0003, -0.0002], [0.0001, -0.0003, -0.0006], [-0.0221, 0.0229, -0.0106], [0.0002, 0.0059, -0.0124], [0.0008, 0.0028, -0.0066], [0.0005, 0.0054, -0.0105], [0.0036, -0.002, 0.0022], [-0.0004, -0.0005, -0.0004], [-0.0002, 0.0002, 0.0003], [-0.0002, -0.0001, -0.0002], [-0.0003, 0.0001, 0.0001], [-0.0001, -0.0001, 0.0], [-0.0001, 0.0002, -0.0001], [-0.0001, -0.0003, -0.0002], [-0.0001, -0.0003, -0.0009], [-0.0004, 0.0026, -0.0042], [-0.0013, -0.0001, 0.0014]]}

**CC(=O)N/C=C/C=C/c1ccc([N+](=O)[O-])cc1**

Energy above the relaxed shape: 0.0205 hartree

{"atoms": ["C", "C", "O", "N", "C", "C", "C", "C", "C", "C", "C", "C", "N", "O", "O", "C", "C", "H", "H", "H", "H", "H", "H", "H", "H", "H", "H", "H", "H"],
 "positions": [[2.598, -10.384, -6.155], [3.102, -8.377, -4.202], [4.829, -8.485, -2.699], [1.403, -6.402, -4.199], [1.526, -4.457, -2.451], [-0.113, -2.52, -2.359], [0.089, -0.543, -0.492], [-1.537, 1.409, -0.344], [-1.458, 3.465, 1.494], [-3.396, 5.267, 1.466], [-3.438, 7.26, 3.168], [-1.503, 7.442, 4.919], [-1.522, 9.535, 6.73], [-3.263, 11.05, 6.6], [0.202, 9.641, 8.265], [0.46, 5.703, 5.006], [0.474, 3.728, 3.292], [1.791, -9.611, -7.882], [4.36, -11.342, -6.578], [1.28, -11.758, -5.376], [0.006, -6.401, -5.486], [3.391, -4.678, -0.881], [-1.652, -2.411, -3.707], [1.642, -0.696, 0.835], [-3.079, 1.482, -1.693], [-4.893, 5.094, 0.087], [-4.928, 8.651, 3.157], [1.936, 5.92, 6.396], [2.007, 2.386, 3.357]],
 "forces": [[0.0004, 0.0007, -0.0001], [0.0013, -0.0003, 0.0009], [0.0005, -0.0018, -0.0011], [0.0039, 0.0006, 0.0044], [0.0555, -0.0063, 0.0472], [0.0037, 0.0012, 0.0047], [-0.0004, -0.0008, -0.0012], [-0.0004, 0.0003, 0.0001], [0.0001, -0.0004, -0.0005], [-0.0001, 0.0007, 0.0004], [-0.0003, -0.0005, -0.0006], [0.0004, 0.0002, 0.0003], [-0.0004, -0.0002, -0.0004], [0.0002, -0.0001, 0.0001], [0.0001, 0.0001, 0.0001], [0.0003, -0.0003, 0.0], [-0.0007, 0.0003, 0.0], [0.0, 0.0001, 0.0003], [0.0, 0.0, -0.0001], [-0.0004, -0.0003, 0.0002], [-0.0004, 0.0011, 0.0005], [-0.0627, 0.0059, -0.0542], [-0.0004, 0.0001, -0.0004], [0.0004, -0.0008, -0.0004], [-0.0006, 0.0009, 0.0001], [-0.0003, 0.0002, -0.0001], [0.0001, -0.0001, 0.0], [-0.0003, 0.0, -0.0003], [0.0004, -0.0005, -0.0001]]}

**NC(=O)/C=C\c1cccc(C2CCC2)c1**

Energy above the relaxed shape: 0.3308 hartree

{"atoms": ["N", "C", "O", "C", "C", "C", "C", "C", "C", "C", "C", "C", "C", "C", "C", "H", "H", "H", "H", "H", "H", "H", "H", "H", "H", "H", "H", "H", "H", "H"],
 "positions": [[-2.595, 4.204, 3.184], [-3.762, 2.15, 3.836], [-6.191, 1.369, 3.217], [-2.64, 0.751, 5.957], [-0.367, -0.537, 5.695], [1.326, -0.481, 3.191], [3.665, -0.461, 3.796], [5.591, -0.124, 1.805], [4.549, -0.411, -0.528], [2.008, -0.605, -1.248], [0.788, -0.581, -3.671], [-1.382, 1.029, -4.694], [-2.457, -1.286, -6.177], [-0.658, -2.972, -4.543], [0.121, -0.516, 1.106], [-3.411, 4.773, 1.791], [-0.787, 4.428, 3.159], [-3.755, -0.005, 7.518], [0.362, -1.592, 7.274], [4.651, -0.487, 5.66], [7.55, 0.008, 1.774], [5.811, -0.44, -2.345], [2.575, -0.553, -5.218], [-0.912, 2.502, -5.379], [-2.854, 1.12, -2.701], [-4.119, -1.542, -6.217], [-1.624, -1.168, -7.951], [0.119, -4.528, -5.258], [-1.952, -3.229, -2.856], [-1.431, -0.882, 0.646]],
 "forces": [[0.007, -0.0098, 0.0437], [-0.1357, -0.0888, 0.0466], [0.1266, 0.0536, 0.0128], [0.0484, -0.0577, -0.0069], [-0.0197, 0.0307, -0.0317], [-0.118, -0.0061, 0.1642], [0.2157, 0.027, -0.0019], [-0.0832, -0.0281, 0.0247], [0.0075, 0.0037, -0.1102], [-0.0523, 0.0244, 0.1183], [0.0751, -0.0354, -0.0998], [-0.1055, -0.2079, 0.1736], [0.2566, 0.0493, 0.0227], [-0.0887, 0.0789, 0.0666], [0.2687, 0.0333, -0.1266], [-0.0536, 0.062, -0.1062], [0.0419, -0.0026, 0.0106], [-0.0051, 0.0175, -0.0036], [0.0006, -0.0054, 0.0017], [-0.0303, -0.0003, -0.0078], [0.0304, 0.0028, 0.021], [-0.0151, 0.0034, 0.0371], [-0.0418, 0.0094, 0.0321], [0.047, 0.1985, -0.0906], [0.0393, 0.013, -0.0602], [-0.2283, -0.0378, -0.0026], [0.0069, 0.0002, -0.0408], [0.0345, -0.062, -0.0236], [0.0172, -0.0207, -0.0134], [-0.2461, -0.0453, -0.05]]}

**NC[C@@H]1NC(=O)[C@@H]1c1ccco1**

Energy above the relaxed shape: 0.0444 hartree

{"atoms": ["N", "C", "C", "N", "C", "O", "C", "C", "C", "C", "C", "O", "H", "H", "H", "H", "H", "H", "H", "H", "H", "H"],
 "positions": [[0.39, 0.1, -5.697], [-0.191, -0.603, -3.117], [-1.653, 1.583, -1.984], [-0.247, 4.07, -1.819], [0.063, 4.115, 0.779], [1.144, 5.364, 2.24], [-1.647, 1.741, 1.012], [-0.473, -0.354, 2.386], [1.757, -0.767, 3.837], [1.833, -3.266, 4.699], [-0.326, -4.236, 3.751], [-1.68, -2.758, 2.408], [-1.178, 0.114, -6.827], [1.694, -1.143, -6.497], [1.804, -0.789, -2.238], [-1.197, -2.193, -2.864], [-3.38, 1.828, -2.747], [0.817, 4.915, -3.147], [-3.564, 2.153, 1.661], [3.166, 0.846, 4.035], [3.347, -3.954, 5.691], [-1.01, -6.213, 3.938]],
 "forces": [[0.0095, -0.0141, -0.0303], [0.0697, 0.0694, 0.0026], [0.084, 0.0181, 0.0572], [0.0005, -0.0093, -0.0013], [-0.0432, -0.049, -0.049], [0.0303, 0.0355, 0.0315], [-0.0109, -0.0107, -0.0059], [0.0383, -0.046, 0.0382], [-0.0118, 0.0791, -0.0378], [-0.0244, 0.0309, -0.0245], [0.0184, -0.0934, 0.0354], [-0.0282, 0.065, -0.0304], [0.0073, -0.0026, 0.0044], [-0.019, 0.0152, 0.0089], [-0.0379, 0.0015, -0.0024], [-0.0344, -0.0626, 0.0078], [-0.0593, 0.0057, -0.0286], [0.0009, 0.0009, -0.0034], [0.0034, 0.0013, 0.0051], [-0.0204, -0.0291, 0.0024], [0.0237, -0.0258, 0.0232], [0.0037, 0.02, -0.0031]]}

**C=C[C@@H](C)OS(C)(=O)=O**

Energy above the relaxed shape: 0.0128 hartree

{"atoms": ["C", "C", "C", "C", "O", "S", "C", "O", "O", "H", "H", "H", "H", "H", "H", "H", "H", "H", "H"],
 "positions": [[2.733, -4.302, -0.867], [1.119, -2.572, -1.876], [1.326, 0.141, -1.203], [1.632, 1.784, -3.619], [-1.12, 1.108, -0.113], [-1.756, 0.071, 2.502], [-3.649, 2.681, 3.546], [-3.344, -2.144, 2.395], [0.481, 0.025, 4.079], [2.524, -6.317, -1.283], [4.105, -3.784, 0.525], [-0.289, -3.203, -3.207], [2.76, 0.526, 0.179], [3.446, 1.309, -4.498], [0.191, 1.473, -4.932], [1.707, 3.838, -2.976], [-4.346, 2.225, 5.47], [-2.479, 4.294, 3.579], [-5.184, 2.924, 2.209]],
 "forces": [[-0.0285, 0.0056, -0.0132], [0.0265, -0.0277, 0.0214], [-0.0206, 0.0168, -0.0376], [0.0353, 0.0236, 0.0481], [0.0226, -0.0031, -0.0315], [-0.024, -0.0083, 0.0642], [-0.0095, -0.0283, 0.0056], [0.0171, 0.0175, -0.0054], [-0.0128, -0.0038, -0.0175], [0.0031, 0.0099, -0.0018], [0.0057, 0.0035, 0.0046], [-0.004, 0.0047, -0.0014], [0.0059, -0.0007, 0.0048], [-0.0037, 0.0016, 0.0025], [-0.0251, -0.004, -0.017], [-0.003, -0.0259, -0.0136], [0.0044, 0.0014, -0.015], [0.013, 0.0181, 0.0012], [-0.0022, -0.0007, 0.0016]]}

**CC(=O)C/C=C(\C)S(C)(=O)=O**

Energy above the relaxed shape: 0.0424 hartree

{"atoms": ["C", "C", "O", "C", "C", "C", "C", "S", "C", "O", "O", "H", "H", "H", "H", "H", "H", "H", "H", "H", "H", "H", "H"],
 "positions": [[2.317, -0.686, -6.616], [1.155, -0.314, -3.977], [-1.16, 0.286, -3.854], [2.82, -0.376, -1.738], [1.89, 0.708, 0.557], [-0.047, -0.433, 2.041], [-1.141, -2.927, 1.642], [-1.05, 1.371, 4.632], [-4.101, 2.442, 3.884], [0.56, 3.559, 4.944], [-1.156, -0.336, 6.864], [3.331, -2.375, -6.49], [3.619, 0.833, -6.843], [0.813, -0.79, -7.981], [4.632, 0.457, -2.376], [3.162, -2.363, -1.501], [2.598, 2.536, 1.164], [-1.388, -3.75, 3.521], [-0.237, -3.825, 0.169], [-3.066, -2.472, 0.841], [-4.723, 3.496, 5.618], [-3.821, 3.618, 2.125], [-5.12, 0.692, 3.348]],
 "forces": [[-0.0231, 0.006, 0.0403], [-0.0868, 0.0401, -0.0349], [0.0627, -0.0224, 0.0047], [0.0334, -0.0119, -0.027], [-0.0662, -0.0057, 0.0685], [0.071, 0.0532, -0.0412], [-0.0604, 0.0371, 0.0194], [0.0299, -0.0132, 0.0673], [0.0058, 0.0001, -0.018], [-0.0091, -0.0066, -0.0113], [-0.0088, 0.023, -0.0454], [0.0203, -0.0289, -0.0074], [0.0086, 0.012, -0.0105], [-0.0001, 0.0034, -0.0048], [-0.0065, -0.0047, 0.0078], [0.0087, -0.0155, 0.0032], [-0.0043, -0.0022, -0.0001], [0.0041, -0.014, -0.0108], [0.0235, -0.0323, -0.0207], [0.0112, -0.0131, 0.0091], [-0.0003, -0.0126, -0.0219], [-0.0084, -0.0074, 0.0233], [-0.0052, 0.0154, 0.0104]]}